Vibrations of C=C[C@@H]1CN1c1ccc(C)cc1, C11H13N, computed (gas phase, harmonic)

Harmonic vibrations (cm^-1): 9, 45, 64, 94, 137, 200, 262, 280, 345, 352, 417, 432, 462, 514, 550, 641, 649, 722, 745, 817, 836, 840, 847, 907, 932, 953, 977, 983, 989, 1008, 1017, 1035, 1065, 1082, 1122, 1130, 1154, 1191, 1208, 1230, 1244, 1307, 1312, 1326, 1336, 1391, 1418, 1442, 1479, 1496, 1504, 1510, 1553, 1624, 1664, 1695, 3037, 3102, 3114, 3124, 3131, 3146, 3167, 3170, 3170, 3189, 3191, 3212, 3242
Zero-point energy: 5.737 eV
Entropy at 298.15 K (vibrations below 60 cm^-1 counted as 60): 446.0 J/(mol K)
Rotational constants (GHz): 2.621, 0.462, 0.405